## Reaction thermochemistry (calculated, isolated molecules, 298.15 K, machine-learned potential, ±0.05 eV)

{"reaction": "CCSC12CCCOC1CCC(NCc1cccc3sccc13)N2 + ClCl → CCSC12CCCOC1CCC(NC(Cl)c1cccc3sccc13)N2 + Cl", "type": "chlorination of a saturated carbon", "heat_of_reaction_ev": -1.108, "gibbs_energy_of_reaction_ev": -1.091}